Geometry, calculated (isolated molecules, Å, at the energy minimum)

13
C7H5N
C -0.019 0.726 0.819
C 2.326 0.660 0.145
H 0.299 1.454 1.554
C 1.063 0.225 -0.020
H 3.130 0.292 -0.473
C -1.326 0.407 0.795
C -1.966 -0.514 -0.076
C -2.569 -1.284 -0.784
H -3.055 -1.972 -1.430
H 2.554 1.392 0.906
C 0.827 -0.751 -1.052
N 0.708 -1.534 -1.896
H -1.970 0.899 1.512
SMILES: C#C/C=C\C(=C)C#N

18
C8H8O2
O -2.261 0.451 0.429
C -1.096 -1.899 -0.101
C 2.038 0.065 -0.242
H 1.466 -1.938 -0.368
H -0.645 -2.870 -0.247
C -0.963 0.544 0.101
C -2.919 1.713 0.581
H -3.943 1.474 0.843
C 3.425 -0.214 -0.396
C 1.119 -0.919 -0.243
H -2.880 2.274 -0.349
H -2.165 -1.843 0.020
H 5.646 -0.612 -0.635
C 4.608 -0.424 -0.522
C -0.326 -0.796 -0.079
O -0.400 1.603 -0.032
H -2.445 2.294 1.367
H 1.740 1.096 -0.128
SMILES: C#C/C=C/C(=C)C(=O)OC

15
C7H5F3
C -0.152 -0.597 -2.299
F 2.485 -0.649 -1.866
C -0.627 0.042 0.010
H -2.791 1.189 3.857
C 1.768 -0.318 -0.792
H -1.212 -0.585 -2.507
C -2.075 0.948 3.111
H 0.523 -0.849 -3.100
C 0.289 -0.301 -1.070
H -1.676 0.037 -0.259
H 0.744 0.371 1.591
F 2.204 0.880 -0.380
C -1.265 0.674 2.258
C -0.289 0.354 1.274
F 2.075 -1.197 0.172
SMILES: C#C/C=C/C(=C)C(F)(F)F

15
C7H5F3
H -0.365 0.518 -1.689
C 0.784 -1.808 -2.560
H 1.045 -1.825 -3.589
F 0.900 1.421 2.316
C -0.216 1.580 1.591
C -0.230 0.652 0.408
H 0.175 -2.792 0.450
H -0.342 -0.981 1.819
C -0.331 1.161 -0.825
C 0.160 -1.811 -0.007
F -0.288 2.866 1.252
C 0.491 -1.774 -1.388
C -0.148 -0.761 0.778
F -1.246 1.327 2.414
H -0.387 2.227 -0.973
SMILES: C#C/C=C\C(=C)C(F)(F)F

18
C8H8O2
H -2.196 -1.498 0.625
C 0.996 -0.029 0.542
O 0.953 -0.630 -1.802
H -0.294 3.501 -1.213
O 2.248 1.069 -1.123
H 0.761 0.971 0.901
C -0.119 -0.999 0.805
C -2.004 0.400 -0.169
H 1.897 -0.352 1.066
C -0.784 2.609 -0.909
C 1.355 0.076 -0.918
C -1.491 -0.704 0.410
H -0.656 -2.874 1.619
C -1.308 1.579 -0.555
H -3.067 0.408 -0.374
H 2.443 1.059 -2.068
H 1.133 -2.426 1.740
C 0.134 -2.163 1.423
SMILES: C#C/C=C\C(=C)CC(=O)O

20
C9H10O
O 0.234 -1.846 0.672
C -0.930 0.669 1.004
H 3.071 -0.662 0.643
H -2.984 0.501 0.410
H 2.578 -2.145 -0.211
H 0.766 1.100 -0.252
H -2.799 0.009 -1.846
H 2.495 -0.555 -1.014
H -2.333 1.099 2.526
C 0.519 0.531 0.645
C -1.292 1.008 2.251
C 0.243 -0.144 -2.824
H 1.074 -0.269 -3.474
C -0.696 -0.004 -2.076
C 0.958 -0.909 0.428
C -1.877 0.145 -1.296
C 2.367 -1.089 -0.073
H -0.554 1.197 3.018
H 1.137 0.936 1.450
C -1.977 0.429 0.018
SMILES: C#C/C=C\C(=C)CC(C)=O